Tautomeric equilibria (computed, gas phase, 298.15 K, ±0.4 kcal/mol):

tautomer A,tautomer B,ΔH (A to B) (kcal/mol),ΔG (A to B) (kcal/mol)
O=CCOC[SiH3],OC=COC[SiH3],4.9,5.3
C#Cc1cc(O)[nH]n1,C#CC1=NN=C(O)C1,11.5,11.7
C#Cc1cc(O)[nH]n1,C#CC1=NNC(=O)C1,-2.5,-2.6
C#Cc1cc(O)[nH]n1,C#Cc1cc(=O)[nH][nH]1,3.5,3.8
C#Cc1cc(O)[nH]n1,C#Cc1cc(O)n[nH]1,-4.4,-4.2
CC(=O)NC[N+](=O)[O-],CC(O)=NC[N+](=O)[O-],13.3,14.2
CC(=O)NC[N+](=O)[O-],CC(=O)NC=[N+]([O-])O,10.0,10.0
CC(=O)NC[N+](=O)[O-],CC(O)=NC=[N+]([O-])O,17.4,18.8
CC(=O)NC[N+](=O)[O-],C=C(O)NC=[N+]([O-])O,34.1,34.1